Computed conformers (isolated molecules, atoms numbered as in the SMILES, hydrogens last, from a machine-learned potential, ±0.4 kJ/mol)

**C#Cn1nnc(/C(=N\CC(C)(C)[C@H]2CO[C@H](Cl)S2)C(=O)O)n1**

conformer,shape,energy above the lowest (kJ/mol)
1,N5-C6-C7-N8 -122°; C7-N8-C9-C10 147°; N8-C9-C10-C11 -58°; C9-C10-C13-C14 68°; C6-C7-C19-O20 5°; hydrogen bond O21-H···N8 2.02 Å,0.00
2,N5-C6-C7-N8 -49°; C7-N8-C9-C10 -155°; N8-C9-C10-C11 59°; C9-C10-C13-C14 -57°; C6-C7-C19-O20 -16°,6.13
3,N5-C6-C7-N8 162°; C7-N8-C9-C10 -170°; N8-C9-C10-C11 -178°; C9-C10-C13-C14 -172°; C6-C7-C19-O20 122°,7.91
4,N5-C6-C7-N8 137°; C7-N8-C9-C10 -155°; N8-C9-C10-C11 60°; C9-C10-C13-C14 -175°; C6-C7-C19-O20 -28°,8.09

**C=CCOCOCCC#N**

conformer,shape,energy above the lowest (kJ/mol)
1,C1-C2-C3-O4 -122°; C2-C3-O4-C5 67°; C3-O4-C5-O6 65°; O4-C5-O6-C7 64°; C5-O6-C7-C8 -166°,0.00
2,C1-C2-C3-O4 2°; C2-C3-O4-C5 -177°; C3-O4-C5-O6 -65°; O4-C5-O6-C7 -63°; C5-O6-C7-C8 168°,1.66
3,C1-C2-C3-O4 121°; C2-C3-O4-C5 -73°; C3-O4-C5-O6 -69°; O4-C5-O6-C7 -65°; C5-O6-C7-C8 -173°,3.59
4,C1-C2-C3-O4 -121°; C2-C3-O4-C5 70°; C3-O4-C5-O6 67°; O4-C5-O6-C7 64°; C5-O6-C7-C8 171°,3.61
5,C1-C2-C3-O4 2°; C2-C3-O4-C5 -179°; C3-O4-C5-O6 -67°; O4-C5-O6-C7 -66°; C5-O6-C7-C8 -86°,8.29

**N#CC(N)(N)CF**

conformer,shape,energy above the lowest (kJ/mol)
1,C2-C3-N4-H8 -44°; C2-C3-N5-H10 52°; C2-C3-C6-F7 68°,0.00
2,C2-C3-N4-H8 74°; C2-C3-N5-H10 51°; C2-C3-C6-F7 -178°,5.72
3,C2-C3-N4-H8 60°; C2-C3-N5-H10 -60°; C2-C3-C6-F7 173°,8.07
4,C2-C3-N4-H8 -53°; C2-C3-N5-H10 -170°; C2-C3-C6-F7 -52°,11.76
5,C2-C3-N4-H8 -50°; C2-C3-N5-H10 -176°; C2-C3-C6-F7 65°,19.69

**CC(C)(C)/C=C(\C(F)F)C1CC1**

conformer,shape,energy above the lowest (kJ/mol)
1,C1-C2-C5-C6 -175°; C5-C6-C7-F8 -130°; C5-C6-C10-C11 -98°,0.00
2,C1-C2-C5-C6 179°; C5-C6-C7-F8 -119°; C5-C6-C10-C11 29°,3.23
3,C1-C2-C5-C6 -121°; C5-C6-C7-F8 -123°; C5-C6-C10-C11 -23°,5.51
4,C1-C2-C5-C6 160°; C5-C6-C7-F8 40°; C5-C6-C10-C11 33°,8.39